Reaction energies, computed (gas phase, 298.15 K, ±0.04 eV):

| reaction | reaction enthalpy (eV) | ΔG (eV) |
| --- | --- | --- |
| c1ccc(CN2CCC(c3ccccc3)C2)cc1 + O[N+](=O)[O-] ⇌ O=[N+]([O-])c1cccc(CN2CCC(c3ccccc3)C2)c1 + O | -1.321 | -1.249 |
| c1ccc(CN2CCC(c3ccccc3)C2)cc1 + ClCl ⇌ Clc1ccccc1C1CCN(Cc2ccccc2)C1 + Cl | -1.290 | -1.252 |
| c1ccc(CN2CCC(c3ccccc3)C2)cc1 + ClCl ⇌ ClC(c1ccccc1)N1CCC(c2ccccc2)C1 + Cl | -1.460 | -1.429 |
| c1ccc(CN2CCC(c3ccccc3)C2)cc1 + ClCl ⇌ ClC1C(c2ccccc2)CCN1Cc1ccccc1 + Cl | -1.605 | -1.589 |
| c1ccc(CN2CCC(c3ccccc3)C2)cc1 + ClCl ⇌ Clc1ccc(CN2CCC(c3ccccc3)C2)cc1 + Cl | -1.281 | -1.251 |
| c1ccc(CN2CCC(c3ccccc3)C2)cc1 + O[N+](=O)[O-] ⇌ O=[N+]([O-])c1ccccc1CN1CCC(c2ccccc2)C1 + O | -1.285 | -1.196 |
| c1ccc(CN2CCC(c3ccccc3)C2)cc1 + C ⇌ CN1CCC(c2ccccc2)C1 + Cc1ccccc1 | 0.199 | 0.045 |
| c1ccc(CN2CCCC2)cc1 + ClCl ⇌ ClC1CCCN1Cc1ccccc1 + Cl | -1.634 | -1.604 |
| c1ccc(CN2CCCC2)cc1 + O[N+](=O)[O-] ⇌ O=[N+]([O-])c1ccc(CN2CCCC2)cc1 + O | -1.355 | -1.290 |
| c1ccc(CN2CCCC2)cc1 + O[N+](=O)[O-] ⇌ O=[N+]([O-])c1ccccc1CN1CCCC1 + O | -1.253 | -1.176 |
| c1ccc(CN2CCCC2)cc1 + ClCl ⇌ ClC(c1ccccc1)N1CCCC1 + Cl | -1.457 | -1.432 |
| c1ccc(CN2CCCC2)cc1 + ClCl ⇌ Clc1cccc(CN2CCCC2)c1 + Cl | -1.291 | -1.261 |
| c1ccc(CN2CCCC2)cc1 + ClCl ⇌ Clc1ccc(CN2CCCC2)cc1 + Cl | -1.285 | -1.259 |
| c1ccc(CN2CCCC2)cc1 + C ⇌ CN1CCCC1 + Cc1ccccc1 | 0.186 | 0.066 |